## Geometry, computed (isolated molecules, Å, at the energy minimum)

### CC(C)COC(=S)CCCO, C8H16O2S

Rotational constants (GHz): 1.100, 0.667, 0.453

27
CC(C)COC(=S)CCCO C8H16O2S
C 0.4282 1.4558 -3.2178
C -0.1128 0.6159 -2.0662
C 0.4868 -0.7842 -2.0920
C 0.1941 1.3310 -0.7686
O -0.4782 0.6448 0.3040
C -0.2593 1.0611 1.5556
S 0.7259 2.2884 1.9812
C -1.0073 0.1998 2.5315
C -0.1888 -1.0295 2.9474
C 0.2412 -1.9011 1.7784
O -0.8524 -2.3208 0.9785
H -0.0271 2.4453 -3.2443
H 0.2340 0.9666 -4.1709
H 1.5083 1.5824 -3.1239
H -1.1997 0.5454 -2.1612
H 0.1078 -1.4130 -1.2886
H 1.5730 -0.7291 -1.9925
H 0.2635 -1.2789 -3.0366
H 1.2657 1.3395 -0.5600
H -0.1546 2.3642 -0.7780
H -1.9447 -0.1203 2.0747
H -1.2353 0.7951 3.4111
H 0.7001 -0.7000 3.4891
H -0.7976 -1.6219 3.6309
H 0.7079 -2.8099 2.1534
H 0.9832 -1.3782 1.1667
H -1.1618 -1.5485 0.4982

### CC(C)COC(=S)CCc1ccccc1, C13H18OS

Rotational constants (GHz): 0.647, 0.475, 0.340

33
CC(C)COC(=S)CCc1ccccc1 C13H18OS
C -0.1994 -2.0237 -0.7603
C -1.4636 -1.2186 -1.0247
C -2.3654 -1.9078 -2.0405
C -2.2510 -1.0024 0.2539
O -1.4872 -0.2517 1.2179
C -1.5162 1.0739 1.1762
S -2.3928 1.9928 0.1447
C -0.5949 1.6516 2.2167
C 0.5850 2.3967 1.5756
C 1.4391 1.5019 0.7187
C 1.3495 1.5398 -0.6723
C 2.1340 0.7004 -1.4584
C 3.0187 -0.1897 -0.8620
C 3.1113 -0.2412 0.5256
C 2.3253 0.5972 1.3066
H 0.4399 -1.5329 -0.0276
H -0.4537 -3.0185 -0.3871
H 0.3770 -2.1451 -1.6770
H -1.1878 -0.2340 -1.4092
H -1.8303 -2.0765 -2.9741
H -2.6965 -2.8796 -1.6682
H -3.2486 -1.3076 -2.2590
H -2.4487 -1.9520 0.7501
H -3.1852 -0.4769 0.0632
H -0.2310 0.8401 2.8465
H -1.1666 2.3474 2.8299
H 1.1894 2.8246 2.3770
H 0.1921 3.2200 0.9800
H 0.6634 2.2346 -1.1391
H 2.0565 0.7466 -2.5359
H 3.6322 -0.8384 -1.4712
H 3.7987 -0.9291 0.9978
H 2.4070 0.5584 2.3860